Proton affinity by substituent (calculated, isolated molecules, 298.15 K, ±2 kJ/mol):

| substituent | molecule | product | proton affinity (kJ/mol) |
| --- | --- | --- | --- |
| cyano | N#Cc1nc(CN)co1 | N#Cc1[nH+]c(CN)co1 | 859.6 |
| methylsulfonyl | CS(=O)(=O)c1nc(CN)co1 | CS(=O)(=O)c1[nH+]c(CN)co1 | 894.0 |
| chloro | NCc1coc(Cl)n1 | NCc1coc(Cl)[nH+]1 | 899.4 |
| H | NCc1cocn1 | NCc1coc[nH+]1 | 913.2 |
| carbamoyl | NCc1coc(C(N)=O)n1 | NCc1coc(C(N)=O)[nH+]1 | 913.8 |
| ethynyl | C#Cc1nc(CN)co1 | C#Cc1[nH+]c(CN)co1 | 919.9 |
| methoxycarbonyl | COC(=O)c1nc(CN)co1 | COC(=O)c1[nH+]c(CN)co1 | 920.0 |
| methoxy | COc1nc(CN)co1 | COc1[nH+]c(CN)co1 | 938.1 |
| hydroxymethyl | NCc1coc(CO)n1 | NCc1coc(CO)[nH+]1 | 938.2 |
| methyl | Cc1nc(CN)co1 | Cc1[nH+]c(CN)co1 | 939.0 |
| tert-butyl | CC(C)(C)c1nc(CN)co1 | CC(C)(C)c1[nH+]c(CN)co1 | 955.2 |
| aminomethyl | NCc1coc(CN)n1 | NCc1coc(CN)[nH+]1 | 955.3 |

| substituent | molecule | product | proton affinity (kJ/mol) |
| --- | --- | --- | --- |
| cyano | N#CCC(=O)c1cccc(C(=O)O)c1 | N#CCC(=[OH+])c1cccc(C(=O)O)c1 | 815.2 |
| chloro | O=C(O)c1cccc(C(=O)CCl)c1 | O=C(O)c1cccc(C(=[OH+])CCl)c1 | 816.7 |
| nitro | O=C(O)c1cccc(C(=O)C[N+](=O)[O-])c1 | O=C(O)c1cccc(C(=[OH+])C[N+](=O)[O-])c1 | 828.6 |
| carboxy | O=C(O)CC(=O)c1cccc(C(=O)O)c1 | O=C(O)CC(=[OH+])c1cccc(C(=O)O)c1 | 845.6 |
| ethyl | CCCC(=O)c1cccc(C(=O)O)c1 | CCCC(=[OH+])c1cccc(C(=O)O)c1 | 859.7 |
| ethynyl | C#CCC(=O)c1cccc(C(=O)O)c1 | C#CCC(=[OH+])c1cccc(C(=O)O)c1 | 861.1 |
| isopropyl | CC(C)CC(=O)c1cccc(C(=O)O)c1 | CC(C)CC(=[OH+])c1cccc(C(=O)O)c1 | 863.1 |
| formyl | O=CCC(=O)c1cccc(C(=O)O)c1 | O=CCC(=[OH+])c1cccc(C(=O)O)c1 | 872.0 |
| phenyl | O=C(O)c1cccc(C(=O)Cc2ccccc2)c1 | O=C(O)c1cccc(C(=[OH+])Cc2ccccc2)c1 | 875.9 |
| cyclopropyl | O=C(O)c1cccc(C(=O)CC2CC2)c1 | O=C(O)c1cccc(C(=[OH+])CC2CC2)c1 | 878.0 |
| methoxycarbonyl | COC(=O)CC(=O)c1cccc(C(=O)O)c1 | COC(=O)CC(=[OH+])c1cccc(C(=O)O)c1 | 892.1 |
| amino | NCC(=O)c1cccc(C(=O)O)c1 | NCC(=[OH+])c1cccc(C(=O)O)c1 | 901.4 |